Bond strengths, computed (isolated molecules, 298.15 K, machine-learned potential, ±0.5 kcal/mol):

OC1CC2SCNC2O1

bond: radicals formed | bond dissociation enthalpy (kcal/mol)
- C-H: OC1CC2S[CH]NC2O1 + hydrogen atom ([H]) | 91.6
- C-H: OC1C[C]2SCNC2O1 + hydrogen atom ([H]) | 95.9
- C-H: O[C]1CC2SCNC2O1 + hydrogen atom ([H]) | 96.6
- C-H: OC1CC2SCN[C]2O1 + hydrogen atom ([H]) | 96.8
- N-H: OC1CC2SC[N]C2O1 + hydrogen atom ([H]) | 99.1
- C-O: hydroxyl radical ([OH]) + [CH]1CC2SCNC2O1 | 99.5
- C-H: OC1[CH]C2SCNC2O1 + hydrogen atom ([H]) | 99.7
- O-H: [O]C1CC2SCNC2O1 + hydrogen atom ([H]) | 105.4

OC1CCC(C(F)F)N1

- C-C: OC1CC[CH]N1 + F[CH]F | 89.6
- C-H: OC1CC[C](C(F)F)N1 + hydrogen atom ([H]) | 93.0
- C-O: hydroxyl radical ([OH]) + FC(F)C1CC[CH]N1 | 94.3
- C-H: O[C]1CCC(C(F)F)N1 + hydrogen atom ([H]) | 94.9
- C-H: OC1C[CH]C(C(F)F)N1 + hydrogen atom ([H]) | 99.2
- N-H: OC1CCC(C(F)F)[N]1 + hydrogen atom ([H]) | 99.2
- C-H: OC1[CH]CC(C(F)F)N1 + hydrogen atom ([H]) | 99.5
- C-H: OC1CCC([C](F)F)N1 + hydrogen atom ([H]) | 102.8
- O-H: [O]C1CCC(C(F)F)N1 + hydrogen atom ([H]) | 105.4
- C-F: OC1CCC([CH]F)N1 + fluorine atom ([F]) | 122.5

OC1CCC(S)CC1O

- C-S: OC1C[CH]CCC1O + sulfanyl radical ([SH]) | 74.6
- S-H: OC1CCC([S])CC1O + hydrogen atom ([H]) | 87.6
- C-H: OC1CC[C](S)CC1O + hydrogen atom ([H]) | 93.2
- C-H: O[C]1CCC(S)CC1O + hydrogen atom ([H]) | 93.9
- C-H: O[C]1CC(S)CCC1O + hydrogen atom ([H]) | 94.3
- C-O: OC1[CH]CC(S)CC1 + hydroxyl radical ([OH]) | 98.2
- C-O: hydroxyl radical ([OH]) + OC1[CH]CCC(S)C1 | 98.3
- C-H: OC1C[CH]C(S)CC1O + hydrogen atom ([H]) | 98.8
- C-H: OC1[CH]CC(S)CC1O + hydrogen atom ([H]) | 100.2
- C-H: OC1[CH]C(S)CCC1O + hydrogen atom ([H]) | 101.0
- O-H: [O]C1CCC(S)CC1O + hydrogen atom ([H]) | 105.9
- O-H: [O]C1CC(S)CCC1O + hydrogen atom ([H]) | 105.9

OC1CCCC(Cl)C1(F)C(F)(F)F

- C-Cl: OC1CCC[CH]C1(F)C(F)(F)F + chlorine atom ([Cl]) | 81.4
- C-C: OC1CCCC(Cl)[C]1F + F[C](F)F | 91.4
- C-H: O[C]1CCCC(Cl)C1(F)C(F)(F)F + hydrogen atom ([H]) | 94.0
- C-O: hydroxyl radical ([OH]) + FC(F)(F)C1(F)[CH]CCCC1Cl | 95.4
- C-H: OC1CCC[C](Cl)C1(F)C(F)(F)F + hydrogen atom ([H]) | 97.2
- C-H: OC1CC[CH]C(Cl)C1(F)C(F)(F)F + hydrogen atom ([H]) | 99.1
- C-H: OC1C[CH]CC(Cl)C1(F)C(F)(F)F + hydrogen atom ([H]) | 99.8
- C-H: OC1[CH]CCC(Cl)C1(F)C(F)(F)F + hydrogen atom ([H]) | 100.3
- O-H: [O]C1CCCC(Cl)C1(F)C(F)(F)F + hydrogen atom ([H]) | 108.1
- C-F: OC1CCCC(Cl)[C]1C(F)(F)F + fluorine atom ([F]) | 109.3
- C-F: OC1CCCC(Cl)C1(F)[C](F)F + fluorine atom ([F]) | 124.4

OC1CCCC(OC(F)(F)F)S1

- C-O: hydroxyl radical ([OH]) + FC(F)(F)OC1CCC[CH]S1 | 90.6
- C-O: OC1CCC[CH]S1 + [O]C(F)(F)F | 92.1
- C-H: O[C]1CCCC(OC(F)(F)F)S1 + hydrogen atom ([H]) | 92.7
- C-H: OC1CCC[C](OC(F)(F)F)S1 + hydrogen atom ([H]) | 95.0
- C-O: [O]C1CCCC(O)S1 + F[C](F)F | 97.4
- C-H: OC1C[CH]CC(OC(F)(F)F)S1 + hydrogen atom ([H]) | 99.3
- C-H: OC1CC[CH]C(OC(F)(F)F)S1 + hydrogen atom ([H]) | 99.7
- C-H: OC1[CH]CCC(OC(F)(F)F)S1 + hydrogen atom ([H]) | 99.8
- O-H: [O]C1CCCC(OC(F)(F)F)S1 + hydrogen atom ([H]) | 104.7
- C-F: OC1CCCC(O[C](F)F)S1 + fluorine atom ([F]) | 127.0

OC1CCCC1C(F)F

- C-H: O[C]1CCCC1C(F)F + hydrogen atom ([H]) | 92.2
- C-O: hydroxyl radical ([OH]) + FC(F)C1[CH]CCC1 | 93.2
- C-C: OC1[CH]CCC1 + F[CH]F | 93.5
- C-H: OC1CC[CH]C1C(F)F + hydrogen atom ([H]) | 96.9
- C-H: OC1C[CH]CC1C(F)F + hydrogen atom ([H]) | 96.9
- C-H: OC1[CH]CCC1C(F)F + hydrogen atom ([H]) | 97.6
- C-H: OC1CCC[C]1C(F)F + hydrogen atom ([H]) | 97.8
- C-H: OC1CCCC1[C](F)F + hydrogen atom ([H]) | 101.6
- O-H: [O]C1CCCC1C(F)F + hydrogen atom ([H]) | 105.6
- C-F: OC1CCCC1[CH]F + fluorine atom ([F]) | 121.7